## Computed conformers of O=C=C(C[C@@H]1CO1)B(O)O (gas phase, atoms numbered as in the SMILES, hydrogens last, from a machine-learned potential, ±0.004 eV)

| conformer | shape | relative energy (eV) |
| --- | --- | --- |
| 1 | C2-C3-C4-C5 115°; C3-C4-C5-C6 142°; C2-C3-B8-O9 -174°; C3-B8-O9-H16 12°; C3-B8-O10-H17 -177°; hydrogen bond O9-H···O7 1.88 Å | 0.000 |
| 2 | C2-C3-C4-C5 109°; C3-C4-C5-C6 143°; C2-C3-B8-O9 -169°; C3-B8-O9-H16 12°; C3-B8-O10-H17 5°; hydrogen bond O9-H···O7 1.88 Å | 0.155 |
| 3 | C2-C3-C4-C5 -104°; C3-C4-C5-C6 -100°; C2-C3-B8-O9 -179°; C3-B8-O9-H16 -2°; C3-B8-O10-H17 -179° | 0.207 |
| 4 | C2-C3-C4-C5 -97°; C3-C4-C5-C6 145°; C2-C3-B8-O9 -3°; C3-B8-O9-H16 179°; C3-B8-O10-H17 179° | 0.267 |